## Bonds broken and formed (computed, gas phase, 298.15 K, bond dissociation enthalpies in kJ/mol, machine-learned potential, ±2 kJ/mol)

CC(=O)NC(O)C(=O)OCN + hydrogen peroxide, OO -> NCOO + CC(=O)NC(O)C(=O)O: ΔH -29.5 kJ/mol
  broken: O-C in CC(=O)NC(O)C(=O)OCN 425.5, O-O in hydrogen peroxide, OO 209.5
  formed: O-O in NCOO 188.3, C-O in CC(=O)NC(O)C(=O)O 476.2